Tautomers (calculated, gas phase, 298.15 K, machine-learned potential, ±0.5 kcal/mol)

tautomer A	tautomer B	ΔH (A to B) (kcal/mol)	ΔG (A to B) (kcal/mol)	B at equilibrium (%)
C=CC(CC(C)=O)NC=CC	C=CC(CC(=C)O)NC=CC	11.2	12.8	<1
C=CC(CC(C)=O)NC=CC	C=CC(C=C(C)O)NC=CC	9.5	10.8	<1
C=CC(CC(C)=O)NC=CC	C=CC(CC(=C)O)N=CCC	4.4	5.9	<1
C=CC(CC(C)=O)NC=CC	C=CC(C=C(C)O)N=CCC	2.2	3.3	<1
C=CC(CC(C)=O)NC=COC(C)=O	C=CC(CC(=C)O)NC=COC(C)=O	12.4	13.6	<1
C=CC(CC(C)=O)NC=COC(C)=O	C=CC(C=C(C)O)NC=COC(C)=O	9.1	10.1	<1
C=CC(CC(C)=O)NC=COC(C)=O	C=CC(C=C(C)O)NC=COC(=C)O	34.9	36.6	<1
C=CC(CC(C)=O)NC=COC(C)=O	C=CC(CC(=C)O)NC=COC(=C)O	40.2	42.4	<1
C=CC(CC)NC=CCC#N	C=CC(CC)N=CCCC#N	-4.7	-5.2	>99
C=CC(CCl)NC=CC#N	C=CC(CCl)N=CCC#N	2.6	2.4	2
C=CC(CCl)NC=Cc1ccc(OC)cc1	C=CC(CCl)N=CCc1ccc(OC)cc1	-2.1	-2.1	97
C=CC(CF)NC=CC#N	C=CC(CF)N=CCC#N	2.8	2.5	1